Bond strengths, calculated (gas phase, 298.15 K, some bonds left out, from a machine-learned potential, ±0.5 kcal/mol)

CC(=O)ON=CC(C)C:

bond: radicals formed, bond dissociation enthalpy (kcal/mol)
- C-H: [CH2]C(C)C=NOC(C)=O + [H], 102.2
- C-H: [CH2]C(=O)ON=CC(C)C + [H], 98.7
- C-C: [CH]=NOC(C)=O + C[CH]C, 95.8
- C-C: [CH3] + CC(C)C=NO[C]=O, 91.9
- C-H: C[C](C)C=NOC(C)=O + [H], 82.4
- C-C: C[CH]C=NOC(C)=O + [CH3], 74.8
- C-O: C[C]=O + CC(C)C=N[O], 73.1
- N-O: CC([O])=O + CC(C)C=[N], 50.3

COC1CCCC(C)C1:

- C-H: [CH2]C1CCCC(OC)C1 + [H], 101.8
- C-H: COC1[CH]C(C)CCC1 + [H], 99.7
- C-H: COC1[CH]CCC(C)C1 + [H], 99.5
- C-H: COC1CC[CH]C(C)C1 + [H], 99.4
- C-H: COC1C[CH]CC(C)C1 + [H], 98.8
- C-H: COC1CCC[C](C)C1 + [H], 97.1
- C-H: [CH2]OC1CCCC(C)C1 + [H], 95.1
- C-H: CO[C]1CCCC(C)C1 + [H], 95.1
- C-C: COC1C[CH]CCC1 + [CH3], 89.1
- C-O: C[O] + CC1C[CH]CCC1, 86.5
- C-O: [CH3] + CC1CCCC([O])C1, 83.3

C=CC(O)C=CC(C)=O:

- C-H: [CH]=CC(O)C=CC(C)=O + [H], 111.3
- C-H: C=[C]C(O)C=CC(C)=O + [H], 110.3
- C-H: C=CC(O)C=[C]C(C)=O + [H], 109.1
- O-H: C=CC([O])C=CC(C)=O + [H], 107.8
- C-H: C=CC(O)[C]=CC(C)=O + [H], 107.4
- C-C: [CH]=CC(O)C=C + C[C]=O, 96.7
- C-H: [CH2]C(=O)C=CC(O)C=C + [H], 95.8
- C-C: C=CC(O)C=C[C]=O + [CH3], 84.2
- C-C: C=C[CH]O + [CH]=CC(C)=O, 81.7
- C-C: [CH]=C + CC(=O)C=C[CH]O, 77.9
- C-O: C=C[CH]C=CC(C)=O + [OH], 70.4
- C-H: C=C[C](O)C=CC(C)=O + [H], 60.5